## Computed vibrations of COC(=O)c1cccc2cc(C(C)=O)[nH]c12, C12H11NO3 (isolated molecules, harmonic)

Harmonic vibrations (cm^-1): 50, 64, 92, 93, 97, 113, 161, 169, 184, 266, 268, 277, 327, 353, 402, 453, 480, 549, 552, 580, 597, 637, 640, 677, 706, 755, 766, 803, 809, 839, 873, 939, 949, 958, 986, 994, 1048, 1063, 1079, 1106, 1167, 1186, 1196, 1214, 1236, 1256, 1319, 1336, 1376, 1387, 1408, 1457, 1472, 1477, 1482, 1485, 1497, 1508, 1531, 1574, 1633, 1659, 1731, 1753, 3050, 3067, 3122, 3150, 3167, 3182, 3186, 3203, 3220, 3254, 3630
Zero-point energy: 5.723 eV
Entropy at 298.15 K (vibrations below 60 cm^-1 counted as 60): 503.5 J/(mol K)
Rotational constants (GHz): 0.888, 0.356, 0.255